## Computed tautomeric equilibria (gas phase, 298.15 K, machine-learned potential, ±0.5 kcal/mol)

tautomer A: tautomer B, ΔH (A to B) (kcal/mol), ΔG (A to B) (kcal/mol)
- C#CC1CC(N(C)C)OC1=O: C#CC1=C(O)OC(N(C)C)C1, 14.2, 14.1